Electron affinities of radicals (computed, isolated molecules, 298.15 K, from a machine-learned potential, ±1.9 kJ/mol)

{"radical": "CC(C)(C#N)[CH]C(=O)O", "anion": "CC(C)(C#N)[CH-]C(=O)O", "electron_affinity_kj_per_mol": 229.8}
{"radical": "CC(C)(C#N)CC([O])=O", "anion": "CC(C)(C#N)CC(=O)[O-]", "electron_affinity_kj_per_mol": 379.4}
{"radical": "CC(C)(C#N)[CH]C=O", "anion": "CC(C)(C#N)[CH-]C=O", "electron_affinity_kj_per_mol": 238.5}
{"radical": "CC(C)(C#N)CC[NH]", "anion": "CC(C)(C#N)CC[NH-]", "electron_affinity_kj_per_mol": 121.8}
{"radical": "CC(C)(C#N)CC[O]", "anion": "CC(C)(C#N)CC[O-]", "electron_affinity_kj_per_mol": 230.4}